## Isomers of C13H21N3O4S2 (computed, isolated molecules, 298.15 K, ±0.3 kcal/mol)

{"isomer": "CN[C@@]1(NS(=O)(=O)c2cccc(S(C)(=O)=O)c2)C[C@@H]1N(C)C", "relative_enthalpy_kcal_per_mol": 0.0}
{"isomer": "CN[C@@]1(NS(=O)(=O)c2cccc(S(C)(=O)=O)c2)C[C@H]1N(C)C", "relative_enthalpy_kcal_per_mol": 0.6}